## Reaction enthalpies from bond strengths, calculated (isolated molecules, 298.15 K, bond dissociation enthalpies in kcal/mol, from a machine-learned potential, ±0.6 kcal/mol)

ON=C(F)c1cn[nH]c1 + F → Fc1cn[nH]c1 + ON=CF
Broken: C-C in ON=C(F)c1cn[nH]c1 126.8, F-H in F 136.3
Formed: C-F in Fc1cn[nH]c1 126.9, C-H in ON=CF 111.3
ΔH = 263.1 - 238.2 = 24.9 kcal/mol

C(Oc1ccccc1)=C(c1ccncc1)C1CC1 + Br → BrC1CC1 + C(=Cc1ccncc1)Oc1ccccc1
Broken: C-C in C(Oc1ccccc1)=C(c1ccncc1)C1CC1 105.5, Br-H in Br 87.2
Formed: C-Br in BrC1CC1 77.5, C-H in C(=Cc1ccncc1)Oc1ccccc1 107.5
ΔH = 192.7 - 185.0 = 7.7 kcal/mol